**Bond dissociation enthalpies, computed (gas phase, 298.15 K, ±0.02 eV)**

CN(C)C1CCN(S)C1

bond: radicals formed | bond dissociation enthalpy (eV)
- C-H: CN(C)C1[CH]CN(S)C1 + hydrogen atom, [H] | 4.297
- C-H: [CH2]N(C)C1CCN(S)C1 + hydrogen atom, [H] | 4.045
- C-H: CN(C)C1[CH]N(S)CC1 + hydrogen atom, [H] | 4.022
- C-H: CN(C)C1C[CH]N(S)C1 + hydrogen atom, [H] | 3.983
- C-H: CN(C)[C]1CCN(S)C1 + hydrogen atom, [H] | 3.946
- C-N: methyl radical, [CH3] + C[N]C1CCN(S)C1 | 3.398
- C-N: C[N]C + SN1C[CH]CC1 | 3.371
- S-H: CN(C)C1CCN([S])C1 + hydrogen atom, [H] | 2.977
- N-S: CN(C)C1CC[N]C1 + sulfanyl radical, [SH] | 2.596

CP(C)(=O)C1CCCC1

- C-H: [CH2]P(C)(=O)C1CCCC1 + hydrogen atom, [H] | 4.464
- C-H: CP(C)(=O)C1C[CH]CC1 + hydrogen atom, [H] | 4.251
- C-H: CP(C)(=O)C1[CH]CCC1 + hydrogen atom, [H] | 4.168
- C-H: CP(C)(=O)[C]1CCCC1 + hydrogen atom, [H] | 4.103
- C-P: methyl radical, [CH3] + C[P](=O)C1CCCC1 | 3.753
- C-P: C[P](C)=O + [CH]1CCCC1 | 3.558

CC1OCCCO1

- C-H: [CH2]C1OCCCO1 + hydrogen atom, [H] | 4.517
- C-H: CC1OC[CH]CO1 + hydrogen atom, [H] | 4.411
- C-H: CC1O[CH]CCO1 + hydrogen atom, [H] | 4.173
- C-H: C[C]1OCCCO1 + hydrogen atom, [H] | 4.145
- C-C: methyl radical, [CH3] + [CH]1OCCCO1 | 3.926

N#CCCN=C=O

- C-C: [C]#N + [CH2]CN=C=O | 5.204
- C-H: N#C[CH]CN=C=O + hydrogen atom, [H] | 4.099
- C-H: N#CC[CH]N=C=O + hydrogen atom, [H] | 4.067
- C-N: [CH2]CC#N + [N]=C=O | 3.948
- C-C: [CH2]C#N + [CH2]N=C=O | 3.282

NC(=O)c1cc(N)no1

- C-H: NC(=O)c1[c]c(N)no1 + hydrogen atom, [H] | 5.311
- N-H: [NH]C(=O)c1cc(N)no1 + hydrogen atom, [H] | 5.003
- C-N: NC(=O)c1c[c]no1 + amino radical, [NH2] | 4.809
- C-C: N[C]=O + Nc1c[c]on1 | 4.639
- C-N: amino radical, [NH2] + Nc1cc([C]=O)on1 | 4.472
- N-H: [NH]c1cc(C(N)=O)on1 + hydrogen atom, [H] | 4.156

COC(C)(O)C1CCC1

- O-H: COC(C)([O])C1CCC1 + hydrogen atom, [H] | 4.604
- C-H: [CH2]C(O)(OC)C1CCC1 + hydrogen atom, [H] | 4.481
- C-H: COC(C)(O)C1[CH]CC1 + hydrogen atom, [H] | 4.353
- C-H: COC(C)(O)C1C[CH]C1 + hydrogen atom, [H] | 4.341
- C-O: CO[C](C)C1CCC1 + hydroxyl radical, [OH] | 4.328
- C-H: COC(C)(O)[C]1CCC1 + hydrogen atom, [H] | 4.311
- C-H: [CH2]OC(C)(O)C1CCC1 + hydrogen atom, [H] | 4.171
- C-C: CO[C](O)C1CCC1 + methyl radical, [CH3] | 3.883
- C-O: methoxy radical, C[O] + C[C](O)C1CCC1 | 3.883
- C-C: CO[C](C)O + [CH]1CCC1 | 3.852
- C-O: methyl radical, [CH3] + CC([O])(O)C1CCC1 | 3.576

N#CC1CCC(CO)C1

- C-C: [C]#N + OCC1C[CH]CC1 | 5.149
- O-H: N#CC1CCC(C[O])C1 + hydrogen atom, [H] | 4.563
- C-H: N#CC1[CH]CC(CO)C1 + hydrogen atom, [H] | 4.289
- C-H: N#CC1[CH]C(CO)CC1 + hydrogen atom, [H] | 4.288
- C-H: N#CC1C[CH]C(CO)C1 + hydrogen atom, [H] | 4.225
- C-H: N#CC1CC[C](CO)C1 + hydrogen atom, [H] | 4.189
- C-H: N#CC1CCC([CH]O)C1 + hydrogen atom, [H] | 4.143
- C-O: [CH2]C1CCC(C#N)C1 + hydroxyl radical, [OH] | 4.127
- C-H: N#C[C]1CCC(CO)C1 + hydrogen atom, [H] | 3.851
- C-C: N#CC1C[CH]CC1 + [CH2]O | 3.650

CSCC=CC(N)=O

- N-H: CSCC=CC([NH])=O + hydrogen atom, [H] | 4.820
- C-H: CSCC=[C]C(N)=O + hydrogen atom, [H] | 4.740
- C-H: CSC[C]=CC(N)=O + hydrogen atom, [H] | 4.702
- C-C: [CH]=CCSC + N[C]=O | 4.320
- C-N: CSCC=C[C]=O + amino radical, [NH2] | 4.236
- C-C: [CH2]SC + [CH]=CC(N)=O | 4.094
- C-H: [CH2]SCC=CC(N)=O + hydrogen atom, [H] | 4.087
- C-H: CS[CH]C=CC(N)=O + hydrogen atom, [H] | 3.438
- C-S: methyl radical, [CH3] + NC(=O)C=CC[S] | 3.241
- C-S: C[S] + [CH2]C=CC(N)=O | 2.482